Isomers (calculated, gas phase, 298.15 K)

C4H6F2 (±0.16 kcal/mol):

isomer: ΔH relative to the lowest isomer listed (kcal/mol)
C/C=C\C(F)F: 2.1
C/C=C/C(F)F: 0.0

C7H12O2S (±0.2 kcal/mol):

CC(=O)[C@@H]1CC[C@@H]1[S@](C)=O: 3.9
CC(=O)[C@@H]1CC[C@H]1[S@@](C)=O: 0.9
CC(=O)[C@@H]1CC[C@@H]1[S@@](C)=O: 3.2
CC(=O)[C@@H]1CC[C@H]1[S@](C)=O: 0.0

C16H22N2O2S2 (±0.3 kcal/mol):

CC[C@@H]1C[C@@H]2[C@H](CS[C@H]2NC(C)=O)[C@@H](C(=O)c2ccsn2)C1: 2.0
CC[C@@H]1C[C@@H]2[C@@H](CS[C@@H]2NC(C)=O)[C@H](C(=O)c2ccsn2)C1: 5.6
CC[C@@H]1C[C@@H]2[C@H](CS[C@@H]2NC(C)=O)[C@@H](C(=O)c2ccsn2)C1: 0.0
CC[C@@H]1C[C@@H]2[C@@H](CS[C@H]2NC(C)=O)[C@@H](C(=O)c2ccsn2)C1: 0.0

C14H25N5O (±0.3 kcal/mol):

CO[C@@H]1C[C@@H]2CC[C@H](NC[C@@H](N)c3cnn[nH]3)C[C@H]2C1: 1.8
CO[C@@H]1C[C@H]2CC[C@H](NC[C@H](N)c3cnn[nH]3)C[C@H]2C1: 1.2
CO[C@@H]1C[C@H]2CC[C@H](NC[C@@H](N)c3cnn[nH]3)C[C@@H]2C1: 0.0
CO[C@@H]1C[C@H]2CC[C@@H](NC[C@H](N)c3cnn[nH]3)C[C@H]2C1: 1.6

C7H14O5S2 (±0.2 kcal/mol):

CS(=O)(=O)[C@@H]1CCC[C@H](S(C)(=O)=O)O1: 0.6
CS(=O)(=O)[C@@H]1CCC[C@@H](S(C)(=O)=O)O1: 0.0

C10H22N2 (±0.2 kcal/mol):

CC(C)[C@@]1(NN)C[C@H]1C(C)(C)C: 1.8
CC(C)[C@@]1(NN)C[C@@H]1C(C)(C)C: 0.0

C9H14F2O2S (±0.6 kcal/mol):

C=C[C@@H](C[C@H](C=C)S(C)(=O)=O)C(F)F: 42.2
COC(=O)C1(C(C)(F)F)CCSCC1: 0.0
CCO[C@@H]1C[C@@H](C(F)F)SC[C@@H]1C=O: 22.4

C3H2BF3N2O2S (±0.5 kcal/mol):

OB(OC(F)(F)F)c1cnsn1: 0.0
OB(OC(F)(F)F)c1ncsn1: 0.8